## Computed bond dissociation enthalpies (gas phase, 298.15 K, ±0.6 kcal/mol)

### CSc1ccccc1Cc1ccccc1

| bond | radicals formed | bond dissociation enthalpy (kcal/mol) |
| --- | --- | --- |
| C-S | [CH3] + [S]c1ccccc1Cc1ccccc1 | 67.5 |
| C-S | C[S] + [c]1ccccc1Cc1ccccc1 | 87.1 |
| C-C | CSc1[c]cccc1 + [CH2]c1ccccc1 | 90.9 |
| C-C | [CH2]c1ccccc1SC + [c]1ccccc1 | 91.8 |
| C-H | [CH2]Sc1ccccc1Cc1ccccc1 + [H] | 94.6 |
| C-H | CSc1[c]cccc1Cc1ccccc1 + [H] | 111.9 |
| C-H | CSc1c[c]ccc1Cc1ccccc1 + [H] | 112.8 |
| C-H | CSc1cc[c]cc1Cc1ccccc1 + [H] | 112.7 |
| C-H | CSc1ccc[c]c1Cc1ccccc1 + [H] | 112.2 |
| C-H | CSc1ccccc1[CH]c1ccccc1 + [H] | 84.0 |
| C-H | CSc1ccccc1Cc1[c]cccc1 + [H] | 112.8 |
| C-H | CSc1ccccc1Cc1c[c]ccc1 + [H] | 112.4 |
| C-H | CSc1ccccc1Cc1cc[c]cc1 + [H] | 112.8 |

### COC(CC1CC1)=NC[Si](C)(C)C

| bond | radicals formed | bond dissociation enthalpy (kcal/mol) |
| --- | --- | --- |
| C-O | [CH3] + C[Si](C)(C)CN=C([O])CC1CC1 | 65.1 |
| C-O | C[O] + C[Si](C)(C)CN=[C]CC1CC1 | 94.8 |
| C-C | CO[C]=NC[Si](C)(C)C + [CH2]C1CC1 | 91.0 |
| C-C | [CH2]C(=NC[Si](C)(C)C)OC + [CH]1CC1 | 90.5 |
| C-N | COC(=[N])CC1CC1 + [CH2][Si](C)(C)C | 76.1 |
| C-Si | [CH2]N=C(CC1CC1)OC + C[Si](C)C | 78.7 |
| C-Si | COC(CC1CC1)=NC[Si](C)C + [CH3] | 92.7 |
| C-H | [CH2]OC(CC1CC1)=NC[Si](C)(C)C + [H] | 98.2 |
| C-H | COC([CH]C1CC1)=NC[Si](C)(C)C + [H] | 88.2 |
| C-H | COC(C[C]1CC1)=NC[Si](C)(C)C + [H] | 105.6 |
| C-H | COC(CC1[CH]C1)=NC[Si](C)(C)C + [H] | 108.8 |
| C-H | COC(CC1CC1)=N[CH][Si](C)(C)C + [H] | 87.1 |
| C-H | [CH2][Si](C)(C)CN=C(CC1CC1)OC + [H] | 101.1 |